Electron affinities of radicals, calculated (gas phase, 298.15 K, ±0.019 eV)

radical,anion,electron affinity (eV)
CC(C)([NH])CO,CC(C)([NH-])CO,1.458
CC(C)(N)C[O],CC(C)(N)C[O-],2.120
NCC1CC1B([O])O,NCC1CC1B([O-])O,3.155
CO[C](C=O)CC(F)F,CO[C-](C=O)CC(F)F,1.786
C[C](C=O)N=[N+]=[N-],C[C-](C=O)N=[N+]=[N-],1.778